Conformers, computed (isolated molecules, atoms numbered as in the SMILES, hydrogens last, ±0.1 kcal/mol):

CNc1cc(N)nn1C(C)(C)C

| conformer | shape | energy above the lowest (kcal/mol) |
| --- | --- | --- |
| 1 | C1-N2-C3-C4 -7°; C4-C5-N6-H18 -168°; N7-N8-C9-C10 -9° | 0.00 |
| 2 | C1-N2-C3-C4 67°; C4-C5-N6-H18 168°; N7-N8-C9-C10 112° | 1.06 |
| 3 | C1-N2-C3-C4 88°; C4-C5-N6-H18 43°; N7-N8-C9-C10 164° | 2.27 |

CNc1cc(/N=C\c2c(Br)ccc(C)c2SC)no1

| conformer | shape | energy above the lowest (kcal/mol) |
| --- | --- | --- |
| 1 | C1-N2-C3-C4 15°; C4-C5-N6-C7 -139°; N6-C7-C8-C9 66°; C13-C15-S16-C17 -91° | 0.00 |
| 2 | C1-N2-C3-C4 161°; C4-C5-N6-C7 136°; N6-C7-C8-C9 -66°; C13-C15-S16-C17 91° | 1.15 |
| 3 | C1-N2-C3-C4 17°; C4-C5-N6-C7 143°; N6-C7-C8-C9 117°; C13-C15-S16-C17 -65° | 1.21 |
| 4 | C1-N2-C3-C4 -16°; C4-C5-N6-C7 143°; N6-C7-C8-C9 116°; C13-C15-S16-C17 -66° | 1.65 |

CNc1cc(NC(=O)Nc2nccnn2)ccc1C(F)F

| conformer | shape | energy above the lowest (kcal/mol) |
| --- | --- | --- |
| 1 | C1-N2-C3-C4 -8°; C4-C5-N6-C7 -1°; C5-N6-C7-O8 0°; N6-C7-N9-C10 1°; C7-N9-C10-N11 179°; hydrogen bond N6-H···N15 1.88 Å | 0.00 |
| 2 | C1-N2-C3-C4 -9°; C4-C5-N6-C7 178°; C5-N6-C7-O8 0°; N6-C7-N9-C10 0°; C7-N9-C10-N11 180°; hydrogen bond N6-H···N15 1.89 Å | 0.76 |
| 3 | C1-N2-C3-C4 -9°; C4-C5-N6-C7 1°; C5-N6-C7-O8 0°; N6-C7-N9-C10 1°; C7-N9-C10-N11 -1°; hydrogen bond N6-H···N11 1.93 Å | 1.20 |
| 4 | C1-N2-C3-C4 107°; C4-C5-N6-C7 -2°; C5-N6-C7-O8 0°; N6-C7-N9-C10 -1°; C7-N9-C10-N11 -179°; hydrogen bond N6-H···N15 1.88 Å | 3.85 |

CNc1cc(NC(C)=O)c[nH]1

| conformer | shape | energy above the lowest (kcal/mol) |
| --- | --- | --- |
| 1 | C1-N2-C3-C4 0°; C4-C5-N6-C7 179°; C5-N6-C7-C8 -178° | 0.00 |
| 2 | C1-N2-C3-C4 84°; C4-C5-N6-C7 179°; C5-N6-C7-C8 -178° | 0.70 |
| 3 | C1-N2-C3-C4 2°; C4-C5-N6-C7 0°; C5-N6-C7-C8 178° | 1.67 |
| 4 | C1-N2-C3-C4 -87°; C4-C5-N6-C7 -3°; C5-N6-C7-C8 -179° | 2.17 |
| 5 | C1-N2-C3-C4 -2°; C4-C5-N6-C7 178°; C5-N6-C7-C8 -1° | 3.25 |